Computed reaction thermochemistry (gas phase, 298.15 K, from a machine-learned potential, ±0.6 kcal/mol)

| reaction | type | reaction enthalpy (kcal/mol) | Gibbs energy of reaction (kcal/mol) |
| --- | --- | --- | --- |
| NC(=O)CN(CCl)[N+](=O)[O-] + Cl → CN(CC(N)=O)[N+](=O)[O-] + ClCl | reverse of the chlorination of a saturated carbon | 27.5 | 26.8 |
| CC(N)=O + CN(C)[N+](=O)[O-] → CN(CC(N)=O)[N+](=O)[O-] + C | reverse of the exchange of groups with methane | -3.5 | 0.3 |